## Reaction enthalpies from bond strengths (calculated, isolated molecules, 298.15 K, bond dissociation enthalpies in kJ/mol, ±2 kJ/mol)

COP(=O)(OC)Oc1ccc(OC(C)=O)o1 + methane, C → COP(=O)(OC)Oc1ccc(C)o1 + acetic acid, CC(=O)O: ΔH -51.7 kJ/mol
  broken: C-O in COP(=O)(OC)Oc1ccc(OC(C)=O)o1 443.5, C-H in methane, C 438.0
  formed: C-C in COP(=O)(OC)Oc1ccc(C)o1 475.9, O-H in acetic acid, CC(=O)O 457.3

CC(=O)NCOC(=O)CN + hydrogen peroxide, OO → NCC(=O)OCO + CC(=O)NO: ΔH -95.7 kJ/mol
  broken: C-N in CC(=O)NCOC(=O)CN 410.0, O-O in hydrogen peroxide, OO 209.5
  formed: C-O in NCC(=O)OCO 421.1, N-O in CC(=O)NO 294.1